Conformers, computed (isolated molecules, atoms numbered as in the SMILES, hydrogens last, machine-learned potential, ±0.4 kJ/mol):

O[C@@H](CF)[C@@H](O)c1ccco1:

| conformer | shape | relative energy (kJ/mol) |
| --- | --- | --- |
| 1 | H12-O1-C2-C3 55°; O1-C2-C3-F4 -57°; O1-C2-C5-O6 57°; C2-C5-O6-H17 -44°; C2-C5-C7-C8 -102°; hydrogen bond O6-H···O1 2.16 Å | 0.0 |
| 2 | H12-O1-C2-C3 175°; O1-C2-C3-F4 -176°; O1-C2-C5-O6 -51°; C2-C5-O6-H17 42°; C2-C5-C7-C8 130°; hydrogen bond O6-H···O1 2.22 Å | 1.0 |
| 3 | H12-O1-C2-C3 -84°; O1-C2-C3-F4 -173°; O1-C2-C5-O6 -54°; C2-C5-O6-H17 170°; C2-C5-C7-C8 -11°; hydrogen bond O1-H···O6 2.17 Å | 1.1 |
| 4 | H12-O1-C2-C3 -162°; O1-C2-C3-F4 73°; O1-C2-C5-O6 52°; C2-C5-O6-H17 82°; C2-C5-C7-C8 109°; hydrogen bond O1-H···O6 2.18 Å | 1.8 |
| 5 | H12-O1-C2-C3 -95°; O1-C2-C3-F4 73°; O1-C2-C5-O6 -46°; C2-C5-O6-H17 -64°; C2-C5-C7-C8 -122°; hydrogen bond O1-H···O6 2.15 Å | 3.0 |

O[C@H](CF)[C@@H](O)c1ccco1:

| conformer | shape | relative energy (kJ/mol) |
| --- | --- | --- |
| 1 | H12-O1-C2-C3 86°; O1-C2-C3-F4 -69°; O1-C2-C5-O6 52°; C2-C5-O6-H17 60°; C2-C5-C7-C8 -128°; hydrogen bond O1-H···O6 2.23 Å | 0.0 |
| 2 | H12-O1-C2-C3 -56°; O1-C2-C3-F4 64°; O1-C2-C5-O6 -53°; C2-C5-O6-H17 41°; C2-C5-C7-C8 -105°; hydrogen bond O6-H···O1 2.11 Å | 5.8 |
| 3 | H12-O1-C2-C3 48°; O1-C2-C3-F4 -57°; O1-C2-C5-O6 178°; C2-C5-O6-H17 163°; C2-C5-C7-C8 12° | 5.8 |
| 4 | H12-O1-C2-C3 -48°; O1-C2-C3-F4 56°; O1-C2-C5-O6 173°; C2-C5-O6-H17 165°; C2-C5-C7-C8 9° | 6.7 |
| 5 | H12-O1-C2-C3 165°; O1-C2-C3-F4 177°; O1-C2-C5-O6 -59°; C2-C5-O6-H17 166°; C2-C5-C7-C8 107°; hydrogen bond O1-H···O6 2.25 Å | 7.2 |

CC[Si@@](C)([C@H](C)O)n1nnc(P(C)C)n1:

| conformer | shape | relative energy (kJ/mol) |
| --- | --- | --- |
| 1 | C1-C2-Si3-C4 167°; C2-Si3-C5-C6 -173°; Si3-C5-O7-H28 62°; C2-Si3-N8-N9 -110°; N10-C11-P12-C13 41°; hydrogen bond O7-H···N9 2.11 Å | 0.0 |
| 2 | C1-C2-Si3-C4 45°; C2-Si3-C5-C6 -70°; Si3-C5-O7-H28 -64°; C2-Si3-N8-N9 -128°; N10-C11-P12-C13 -45°; hydrogen bond O7-H···N9 2.11 Å | 0.0 |
| 3 | C1-C2-Si3-C4 54°; C2-Si3-C5-C6 51°; Si3-C5-O7-H28 179°; C2-Si3-N8-N9 141°; N10-C11-P12-C13 38° | 6.6 |
| 4 | C1-C2-Si3-C4 43°; C2-Si3-C5-C6 47°; Si3-C5-O7-H28 177°; C2-Si3-N8-N9 57°; N10-C11-P12-C13 141° | 9.1 |
| 5 | C1-C2-Si3-C4 151°; C2-Si3-C5-C6 41°; Si3-C5-O7-H28 176°; C2-Si3-N8-N9 80°; N10-C11-P12-C13 -34° | 10.2 |

NC[C@@H](Cl)CCCC(=O)O:

| conformer | shape | relative energy (kJ/mol) |
| --- | --- | --- |
| 1 | H11-N1-C2-C3 -65°; N1-C2-C3-Cl4 67°; C2-C3-C5-C6 -58°; C3-C5-C6-C7 -179°; C5-C6-C7-C8 -70° | 0.0 |
| 2 | H11-N1-C2-C3 -59°; N1-C2-C3-Cl4 172°; C2-C3-C5-C6 175°; C3-C5-C6-C7 -176°; C5-C6-C7-C8 69° | 0.4 |
| 3 | H11-N1-C2-C3 -176°; N1-C2-C3-Cl4 -69°; C2-C3-C5-C6 60°; C3-C5-C6-C7 175°; C5-C6-C7-C8 -179° | 0.7 |
| 4 | H11-N1-C2-C3 -65°; N1-C2-C3-Cl4 175°; C2-C3-C5-C6 177°; C3-C5-C6-C7 -53°; C5-C6-C7-C8 -50° | 1.0 |
| 5 | H11-N1-C2-C3 -178°; N1-C2-C3-Cl4 -69°; C2-C3-C5-C6 57°; C3-C5-C6-C7 58°; C5-C6-C7-C8 63° | 4.5 |

Cc1ccc(C[P@@H]C(F)(F)F)cc1:

| conformer | shape | relative energy (kJ/mol) |
| --- | --- | --- |
| 1 | C4-C5-C6-P7 95°; C5-C6-P7-C8 -165°; C6-P7-C8-F9 171° | 0.0 |
| 2 | C4-C5-C6-P7 -84°; C5-C6-P7-C8 -166°; C6-P7-C8-F9 171° | 0.1 |
| 3 | C4-C5-C6-P7 77°; C5-C6-P7-C8 78°; C6-P7-C8-F9 40° | 2.1 |

CC#CNC(=S)NC=O:

| conformer | shape | relative energy (kJ/mol) |
| --- | --- | --- |
| 1 | C3-N4-C5-S6 0°; N4-C5-N7-C8 0°; C5-N7-C8-O9 0°; hydrogen bond N4-H···O9 1.84 Å | 0.0 |
| 2 | C3-N4-C5-S6 -180°; N4-C5-N7-C8 -180°; C5-N7-C8-O9 180° | 4.4 |
| 3 | C3-N4-C5-S6 179°; N4-C5-N7-C8 180°; C5-N7-C8-O9 -180° | 4.4 |
| 4 | C3-N4-C5-S6 153°; N4-C5-N7-C8 -33°; C5-N7-C8-O9 -172° | 24.8 |
| 5 | C3-N4-C5-S6 0°; N4-C5-N7-C8 180°; C5-N7-C8-O9 -180° | 25.9 |